**Computed conformers (gas phase, atoms numbered as in the SMILES, hydrogens last, from a machine-learned potential, ±0.004 eV)**

**C=C[C@@H](N/C=C/CC(C)=O)c1cccs1**

conformer: shape | ΔE (eV)
1: C1-C2-C3-N4 -128°; C2-C3-N4-C5 -174°; C3-N4-C5-C6 14°; C5-C6-C7-C8 105°; C6-C7-C8-C9 45° | 0.000
2: C1-C2-C3-N4 -7°; C2-C3-N4-C5 -84°; C3-N4-C5-C6 17°; C5-C6-C7-C8 -114°; C6-C7-C8-C9 76° | 0.026
3: C1-C2-C3-N4 -6°; C2-C3-N4-C5 -85°; C3-N4-C5-C6 19°; C5-C6-C7-C8 116°; C6-C7-C8-C9 -83° | 0.032
4: C1-C2-C3-N4 118°; C2-C3-N4-C5 179°; C3-N4-C5-C6 14°; C5-C6-C7-C8 103°; C6-C7-C8-C9 47° | 0.053
5: C1-C2-C3-N4 -130°; C2-C3-N4-C5 -172°; C3-N4-C5-C6 16°; C5-C6-C7-C8 136°; C6-C7-C8-C9 -160° | 0.060

**C=C[C@@H](N/C=C\CC(C)=O)c1cccs1**

1: C1-C2-C3-N4 -131°; C2-C3-N4-C5 -173°; C3-N4-C5-C6 -162°; C5-C6-C7-C8 68°; C6-C7-C8-C9 83°; hydrogen bond N4-H···O10 2.08 Å | 0.000
2: C1-C2-C3-N4 8°; C2-C3-N4-C5 -172°; C3-N4-C5-C6 -153°; C5-C6-C7-C8 67°; C6-C7-C8-C9 82°; hydrogen bond N4-H···O10 2.09 Å | 0.014
3: C1-C2-C3-N4 3°; C2-C3-N4-C5 -175°; C3-N4-C5-C6 -160°; C5-C6-C7-C8 68°; C6-C7-C8-C9 83°; hydrogen bond N4-H···O10 2.05 Å | 0.015
4: C1-C2-C3-N4 120°; C2-C3-N4-C5 62°; C3-N4-C5-C6 -160°; C5-C6-C7-C8 70°; C6-C7-C8-C9 85°; hydrogen bond N4-H···O10 2.07 Å | 0.018
5: C1-C2-C3-N4 122°; C2-C3-N4-C5 -172°; C3-N4-C5-C6 -165°; C5-C6-C7-C8 72°; C6-C7-C8-C9 87°; hydrogen bond N4-H···O10 2.10 Å | 0.022

**O=N[C@@H](CCO)CCF**

1: O1-N2-C3-C4 119°; N2-C3-C4-C5 -70°; C3-C4-C5-O6 -65°; C4-C5-O6-H15 172°; N2-C3-C7-C8 70° | 0.000
2: O1-N2-C3-C4 -120°; N2-C3-C4-C5 -65°; C3-C4-C5-O6 -63°; C4-C5-O6-H15 173°; N2-C3-C7-C8 72° | 0.024
3: O1-N2-C3-C4 95°; N2-C3-C4-C5 -59°; C3-C4-C5-O6 -54°; C4-C5-O6-H15 80°; N2-C3-C7-C8 173° | 0.029
4: O1-N2-C3-C4 140°; N2-C3-C4-C5 64°; C3-C4-C5-O6 78°; C4-C5-O6-H15 178°; N2-C3-C7-C8 180° | 0.029
5: O1-N2-C3-C4 129°; N2-C3-C4-C5 -64°; C3-C4-C5-O6 -178°; C4-C5-O6-H15 -179°; N2-C3-C7-C8 179° | 0.040

**C1C[C@@H]2OCSC[C@@H]2CS1**

conformer: shape; ΔE (eV)
1: differs in other angles; 0.000
2: differs in other angles; 0.057
3: differs in other angles; 0.107
4: differs in other angles; 0.163

**CCC[C@@H](F)C(F)(F)F**

conformer: shape | ΔE (eV)
1: C1-C2-C3-C4 180°; C2-C3-C4-F5 63°; C3-C4-C6-F7 -178° | 0.000
2: C1-C2-C3-C4 64°; C2-C3-C4-F5 60°; C3-C4-C6-F7 -58° | 0.017
3: C1-C2-C3-C4 171°; C2-C3-C4-F5 -58°; C3-C4-C6-F7 54° | 0.054
4: C1-C2-C3-C4 -57°; C2-C3-C4-F5 175°; C3-C4-C6-F7 -170° | 0.069
5: C1-C2-C3-C4 -99°; C2-C3-C4-F5 -60°; C3-C4-C6-F7 54° | 0.139

**CC(C)C[C@@H](Br)N=O**

1: C1-C2-C4-C5 180°; C2-C4-C5-Br6 62°; C4-C5-N7-O8 121° | 0.000
2: C1-C2-C4-C5 -180°; C2-C4-C5-Br6 -50°; C4-C5-N7-O8 -135° | 0.029
3: C1-C2-C4-C5 56°; C2-C4-C5-Br6 62°; C4-C5-N7-O8 -6° | 0.039
4: C1-C2-C4-C5 -175°; C2-C4-C5-Br6 164°; C4-C5-N7-O8 136° | 0.057
5: C1-C2-C4-C5 -57°; C2-C4-C5-Br6 172°; C4-C5-N7-O8 134° | 0.083